Relaxed molecules: calculated positions (Å); atoms in no particular order

{"atoms": ["C", "C", "H", "N", "C", "C", "F", "C", "H", "H", "S", "H", "H", "C", "C", "H", "C", "H", "H", "H", "H", "C", "C", "H", "H"],
 "positions": [[2.72, -3.041, -0.017], [-3.042, 1.601, -1.572], [2.748, -4.108, 0.145], [0.492, -0.304, 0.369], [1.864, -0.761, 0.535], [-1.303, -0.193, -1.294], [2.337, 1.263, 1.677], [-2.975, 2.979, 0.288], [-4.373, 3.347, -1.312], [3.368, -2.635, -0.783], [-1.764, 1.816, 0.625], [0.2, -1.644, -1.191], [-1.708, -0.691, -2.164], [-0.196, -0.738, -0.751], [2.421, -0.119, 1.789], [-3.178, 3.767, 0.992], [1.916, -2.251, 0.692], [3.467, -0.385, 1.921], [1.839, -0.415, 2.661], [0.396, 0.681, 0.572], [1.256, -2.668, 1.446], [-2.03, 0.986, -0.871], [-3.578, 2.736, -0.913], [-3.376, 1.242, -2.534], [2.498, -0.466, -0.311]]}

SMILES: C=C[C@H](CF)N/C=C\c1cccs1

{"atoms": ["H", "H", "C", "C", "H", "C", "C", "H", "H", "S", "H", "H", "H", "H", "H", "H", "H", "H", "C", "H", "C", "C", "C", "H", "H", "H", "H", "C"],
 "positions": [[-0.538, -1.421, 2.75], [-1.166, -1.101, -1.102], [-0.099, -0.011, 0.41], [1.085, -0.003, -2.327], [-2.257, -1.078, 2.928], [1.238, 1.187, -1.391], [0.935, -1.29, -1.529], [3.413, -0.28, -2.662], [-2.19, 0.223, 0.779], [2.427, -0.099, -3.549], [2.176, 1.075, -0.839], [-1.965, 1.261, 3.063], [-0.213, 1.208, 2.887], [0.233, 2.126, 0.251], [1.867, -1.466, -0.98], [1.318, 2.107, -1.97], [0.81, -0.156, 1.011], [0.801, -2.133, -2.206], [-1.154, 1.267, 2.334], [-0.288, -2.135, 0.012], [-1.286, 0.081, 1.383], [0.075, 1.271, -0.406], [-0.227, -1.2, -0.544], [-1.697, -2.06, 1.583], [-1.183, 2.223, 1.817], [-0.854, 1.463, -0.956], [0.194, 0.141, -2.944], [-1.454, -1.198, 2.201]]}

SMILES: CC(C)[C@@H]1CC[C@@H](S)CC1

{"atoms": ["C", "C", "C", "H", "H", "H", "H", "O", "N", "H", "H", "O", "O", "H", "C", "H", "Si", "C", "H", "C"],
 "positions": [[1.847, -0.198, -0.21], [1.045, 0.623, 0.515], [-1.89, -1.142, -0.591], [0.566, 1.476, 2.398], [-2.763, -1.485, 1.965], [2.603, 0.067, -2.317], [2.258, -1.135, 0.126], [-2.265, -2.189, -1.107], [-1.791, 0.023, -1.277], [1.026, -0.233, 2.429], [-0.517, -2.288, 1.46], [-0.92, 0.208, 1.868], [0.706, 1.719, -0.228], [-1.393, 0.839, -0.847], [2.025, 0.426, -1.484], [-1.967, 0.02, -2.267], [-1.503, -1.208, 1.266], [0.468, 0.526, 1.877], [1.152, 2.373, -2.14], [1.314, 1.577, -1.437]]}

SMILES: NC(=O)[SiH2]OCc1ccco1

{"atoms": ["H", "C", "H", "H", "C", "H", "C", "H", "H", "B", "H", "C", "O", "H", "C", "H", "H", "H", "H", "C", "C", "C", "O", "C", "H"],
 "positions": [[-2.22, 1.108, 2.2], [-0.786, -0.032, 0.323], [-0.59, -2.801, -5.26], [2.591, 1.606, 3.909], [0.395, -1.856, -2.868], [-0.441, -1.215, -6.196], [-0.777, 1.738, 3.587], [-1.574, 2.133, 4.208], [-1.86, -0.057, 0.166], [0.658, 1.917, 4.15], [0.469, -0.119, -4.226], [-0.305, -1.757, -5.272], [0.752, 2.563, 5.355], [-1.521, -1.262, -1.945], [-0.446, -1.236, -1.793], [1.641, 2.667, 5.696], [1.116, -0.607, -0.542], [0.141, -2.912, -2.979], [0.772, 0.581, 1.602], [0.042, -0.641, -0.694], [0.197, -1.169, -4.188], [-1.16, 1.151, 2.432], [1.754, 1.447, 3.472], [-0.296, 0.554, 1.436], [1.445, -1.799, -2.572]]}

SMILES: C=CC/C=C/C=C/C=C\B(O)O

{"atoms": ["H", "O", "O", "H", "O", "H", "C", "C", "C", "H", "H", "O", "H", "H", "C", "H"],
 "positions": [[-3.336, 2.106, 0.675], [-0.12, 0.115, 0.502], [1.749, -0.007, -0.754], [-0.265, 1.567, -0.953], [-1.32, 2.033, 0.745], [-2.66, 0.484, 0.406], [-0.212, 1.51, 0.137], [1.999, -2.555, -0.143], [0.925, -0.509, -0.033], [2.944, -2.142, 0.198], [1.85, -3.552, 0.254], [0.907, -1.778, 0.362], [1.984, -2.566, -1.229], [0.663, 2.032, 0.509], [-2.538, 1.546, 0.201], [-2.566, 1.714, -0.879]]}

SMILES: COCOC(=O)OC

{"atoms": ["H", "H", "F", "S", "H", "H", "B", "C", "O", "F", "C", "C", "C", "O", "H", "O", "O", "F", "H"],
 "positions": [[1.011, -2.882, 2.062], [1.302, -0.078, -1.583], [1.098, 2.125, -3.558], [-1.498, -1.521, -0.75], [-2.011, -0.092, 1.634], [-0.652, 0.546, 2.574], [-0.458, -1.629, 2.134], [-0.932, -0.152, 1.785], [0.357, 1.768, -1.49], [2.521, 1.99, -1.96], [1.274, 2.373, -2.255], [0.299, 0.347, -1.646], [-0.52, -0.236, -0.526], [-1.227, -2.498, 2.847], [-2.132, -2.213, 2.972], [0.809, -1.979, 1.806], [-0.275, 0.372, 0.614], [1.182, 3.674, -2.061], [-0.153, 0.088, -2.599]]}

SMILES: OB(O)COC(=S)COC(F)(F)F

{"atoms": ["H", "H", "H", "C", "C", "H", "O", "H", "N", "C", "H", "H", "H", "C", "H", "N", "H", "H", "C", "C", "C", "C", "H", "H", "H"],
 "positions": [[-2.332, 0.762, -1.353], [0.767, 3.225, -1.121], [2.122, 2.088, -0.934], [0.788, -1.622, 1.821], [-2.404, -0.043, -2.086], [-3.41, -0.462, -2.017], [-0.669, 2.159, 0.761], [2.762, -0.859, 1.818], [0.92, 0.556, 0.737], [0.432, 1.783, 0.398], [1.847, 3.359, 0.264], [-1.725, -0.012, 0.434], [1.696, 0.198, 0.208], [-1.352, -1.089, -1.878], [-1.06, -1.688, -2.73], [-1.094, -0.796, 0.527], [0.16, -2.476, 2.036], [2.559, -2.61, 2.357], [2.106, -1.698, 1.998], [1.357, 2.658, -0.409], [0.03, -0.408, 1.364], [-0.773, -1.374, -0.706], [-2.31, 0.408, -3.073], [-0.014, -2.145, -0.65], [-0.407, 0.087, 2.232]]}

SMILES: C=C[C@H](N/C=C\C)NC(C)=O

{"atoms": ["H", "C", "H", "C", "H", "C", "H", "H", "H", "H", "H", "H", "H", "C", "C", "C", "H", "C", "O", "H", "H", "C", "H", "C"],
 "positions": [[-2.9, 2.376, -1.572], [0.248, 0.067, 0.168], [-0.322, -2.527, -0.259], [-2.218, 0.876, -0.017], [3.622, 0.48, 2.251], [0.985, -1.001, 0.522], [-1.34, -0.91, -0.891], [-1.865, 1.702, 0.602], [-2.966, 0.312, 0.534], [0.682, -3.029, 1.109], [-3.252, 0.678, -1.934], [-0.901, 0.597, -2.814], [-0.449, 1.897, -1.695], [-2.553, 1.355, -1.445], [0.655, -2.428, 0.202], [2.697, 0.573, 1.691], [1.404, -2.849, -0.469], [-1.017, 0.089, -0.606], [2.924, -1.783, 1.584], [1.945, 1.061, 2.309], [2.864, 1.198, 0.815], [2.25, -0.813, 1.286], [0.601, 1.05, 0.466], [-1.096, 1.031, -1.836]]}

SMILES: CC(=O)/C(C)=C/C1CCC1